# Computed acidities (isolated molecules, 298.15 K, from a machine-learned potential, ±1.9 kJ/mol)

## CCc1cc(F)[nH]n1

ion formed: atom | deprotonation enthalpy (kJ/mol)
- CCc1cc(F)[n-]n1: N | 1443

## CCc1cc(N)n[nH]1

- CCc1cc(N)n[n-]1: N | 1488
- CCc1cc([NH-])n[nH]1: N | 1572

## CCc1cc(O)[nH]n1

- CCc1cc([O-])[nH]n1: O | 1422
- CCc1cc(O)[n-]n1: N | 1460

## CCc1cc(O)n[nH]1

- CCc1cc(O)n[n-]1: N | 1474
- CCc1cc([O-])n[nH]1: O | 1496

## COc1cc(N)[nH]n1

- COc1cc(N)[n-]n1: N | 1476
- COc1cc([NH-])[nH]n1: N | 1504

## COc1cc(O)n[nH]1

- COc1cc(O)n[n-]1: N | 1461
- COc1cc([O-])n[nH]1: O | 1488

## CSc1cc(S)n[nH]1

- CSc1cc([S-])n[nH]1: S | 1425

## Cc1cc(C=O)n[nH]1

- Cc1cc(C=O)n[n-]1: N | 1424

## Cc1cc(CO)[nH]n1

- Cc1cc(CO)[n-]n1: N | 1454
- Cc1cc(C[O-])[nH]n1: O | 1510